Reaction enthalpies from bond strengths (computed, gas phase, 298.15 K, bond dissociation enthalpies in kcal/mol, from a machine-learned potential, ±0.5 kcal/mol)

CC(=O)CC(C)Cl + ClCl → CC(=O)CC(Cl)Cl + CCl; broken C-C in CC(=O)CC(C)Cl 89.5, Cl-Cl in ClCl 57.8; formed C-Cl in CC(=O)CC(Cl)Cl 79.5, C-Cl in CCl 83.6; ΔH 147.3 - 163.1 = -15.8 kcal/mol